# Computed electron affinities of radicals (gas phase, 298.15 K, machine-learned potential, ±0.5 kcal/mol)

radical	anion	electron affinity (kcal/mol)
[O]C1CCN(C(=O)O)C1	O=C(O)N1CCC([O-])C1	56.1
[O]C(=O)N1CCC(O)C1	O=C([O-])N1CCC(O)C1	79.6